## Computed conformers (gas phase, atoms numbered as in the SMILES, hydrogens last, machine-learned potential, ±0.1 kcal/mol)

### CN(C)[C@@H](N)C(=O)NCF

{"conformer": "1", "shape": "C1-N2-C4-N5 70°; N2-C4-N5-H18 -105°; N2-C4-C6-O7 -146°; C4-C6-N8-C9 173°; C6-N8-C9-F10 -94°; hydrogen bond N5-H···O7 2.15 Å", "delta_e_kcal_per_mol": 0.00}
{"conformer": "2", "shape": "C1-N2-C4-N5 -71°; N2-C4-N5-H18 -162°; N2-C4-C6-O7 76°; C4-C6-N8-C9 169°; C6-N8-C9-F10 -89°", "delta_e_kcal_per_mol": 1.73}
{"conformer": "3", "shape": "C1-N2-C4-N5 -69°; N2-C4-N5-H18 -163°; N2-C4-C6-O7 77°; C4-C6-N8-C9 -177°; C6-N8-C9-F10 93°", "delta_e_kcal_per_mol": 1.93}
{"conformer": "4", "shape": "C1-N2-C4-N5 165°; N2-C4-N5-H18 84°; N2-C4-C6-O7 -85°; C4-C6-N8-C9 -169°; C6-N8-C9-F10 91°", "delta_e_kcal_per_mol": 3.58}

### CN(C)[C@@H](N)C(=O)NCN

{"conformer": "1", "shape": "C1-N2-C4-N5 -54°; N2-C4-N5-H18 134°; N2-C4-C6-O7 -143°; C4-C6-N8-C9 -177°; C6-N8-C9-N10 67°; hydrogen bond N5-H···O7 2.13 Å", "delta_e_kcal_per_mol": 0.00}
{"conformer": "2", "shape": "C1-N2-C4-N5 -71°; N2-C4-N5-H18 -162°; N2-C4-C6-O7 75°; C4-C6-N8-C9 176°; C6-N8-C9-N10 69°", "delta_e_kcal_per_mol": 2.32}

### CN(C)[C@@H](N)C(=O)NC[S@@](C)=O

{"conformer": "1", "shape": "C1-N2-C4-N5 72°; N2-C4-N5-H20 140°; N2-C4-C6-O7 -150°; C4-C6-N8-C9 173°; C6-N8-C9-S10 -105°; hydrogen bond N5-H···O7 2.16 Å", "delta_e_kcal_per_mol": 0.00}
{"conformer": "2", "shape": "C1-N2-C4-N5 -70°; N2-C4-N5-H20 -165°; N2-C4-C6-O7 76°; C4-C6-N8-C9 -178°; C6-N8-C9-S10 105°", "delta_e_kcal_per_mol": 0.21}
{"conformer": "3", "shape": "C1-N2-C4-N5 53°; N2-C4-N5-H20 70°; N2-C4-C6-O7 148°; C4-C6-N8-C9 -165°; C6-N8-C9-S10 98°", "delta_e_kcal_per_mol": 0.61}
{"conformer": "4", "shape": "C1-N2-C4-N5 155°; N2-C4-N5-H20 52°; N2-C4-C6-O7 41°; C4-C6-N8-C9 -175°; C6-N8-C9-S10 106°", "delta_e_kcal_per_mol": 1.36}